# Computed tautomers (gas phase, 298.15 K, ±0.02 eV)

| tautomer A | tautomer B | ΔH (A to B) (eV) | ΔG (A to B) (eV) | B at equilibrium (%) |
| --- | --- | --- | --- | --- |
| CC(=O)NCC(O)CC(C)C | CC(O)=NCC(O)CC(C)C | 0.523 | 0.522 | <1 |
| CC(=O)NCC(O)CC(C)C | C=C(O)NCC(O)CC(C)C | 1.119 | 1.145 | <1 |
| CC(=O)NCC(O)CC(F)(F)F | CC(O)=NCC(O)CC(F)(F)F | 0.593 | 0.613 | <1 |
| CC(=O)NCC(O)CC(F)(F)F | C=C(O)NCC(O)CC(F)(F)F | 1.211 | 1.216 | <1 |
| CC(=O)NCC(O)CC1CC1 | C=C(O)NCC(O)CC1CC1 | 1.096 | 1.096 | <1 |
| CC(=O)NCC(O)CC1CC1 | CC(O)=NCC(O)CC1CC1 | 0.594 | 0.590 | <1 |
| CC(=O)NCC(O)CF | CC(O)=NCC(O)CF | 0.573 | 0.596 | <1 |
| CC(=O)NCC(O)CF | C=C(O)NCC(O)CF | 1.192 | 1.189 | <1 |